Reaction thermochemistry, computed (gas phase, 298.15 K, machine-learned potential, ±0.03 eV):

| reaction | type | reaction enthalpy (eV) |
| --- | --- | --- |
| C=C(O)N(C)C + O (water) ⇌ CN(C)C(C)(O)O | reverse of the loss of water | -0.703 |
| CN(CCl)C(C)(O)O + Cl (hydrogen chloride) ⇌ CN(C)C(C)(O)O + ClCl (chlorine) | reverse of the chlorination of a saturated carbon | 1.509 |
| CC (ethane) + CN(C)C(O)O ⇌ CN(C)C(C)(O)O + C (methane) | reverse of the exchange of groups with methane | -0.296 |
| CN(C)C(O)(O)CCl + Cl (hydrogen chloride) ⇌ CN(C)C(C)(O)O + ClCl (chlorine) | reverse of the chlorination of a saturated carbon | 1.176 |
| CC1CO1 (methyloxirane) + CN(C)C(C)(O)O ⇌ CN(C)C(O)(O)CC1CO1 + C (methane) | reverse of the exchange of groups with methane | -0.187 |
| CN(C)C(O)=CC1CO1 + O (water) ⇌ CN(C)C(O)(O)CC1CO1 | reverse of the loss of water | -0.546 |
| CCC1CO1 (ethyloxirane) + CN(C)C(O)O ⇌ CN(C)C(O)(O)CC1CO1 + C (methane) | reverse of the exchange of groups with methane | -0.366 |
| CN(C)C(O)(O)CC1OC1Cl + Cl (hydrogen chloride) ⇌ CN(C)C(O)(O)CC1CO1 + ClCl (chlorine) | reverse of the chlorination of a saturated carbon | 1.311 |
| CN(C)C(O)(O)C(Cl)C1CO1 + Cl (hydrogen chloride) ⇌ CN(C)C(O)(O)CC1CO1 + ClCl (chlorine) | reverse of the chlorination of a saturated carbon | 1.119 |
| CN(C)C(O)(O)CC(O)CO ⇌ CN(C)C(O)(O)CC1CO1 + O (water) | reverse of the opening of the epoxide with water | 1.074 |
| CN(C)C(O)(O)C=O + [H][H] (hydrogen) ⇌ CN(C)C(O)(O)CO | reverse of the loss of hydrogen from the alcohol | -0.893 |
| CN(C)C(C)(O)O + CO (methanol) ⇌ CN(C)C(O)(O)CO + C (methane) | reverse of the exchange of groups with methane | -0.310 |
| CCO (ethanol) + CN(C)C(O)O ⇌ CN(C)C(O)(O)CO + C (methane) | reverse of the exchange of groups with methane | -0.359 |
| CN(C)C(O)(O)C(O)Cl + Cl (hydrogen chloride) ⇌ CN(C)C(O)(O)CO + ClCl (chlorine) | reverse of the chlorination of a saturated carbon | 1.371 |
| CN(CCl)C(O)(O)CO + Cl (hydrogen chloride) ⇌ CN(C)C(O)(O)CO + ClCl (chlorine) | reverse of the chlorination of a saturated carbon | 1.485 |
| CN(C)C(O)=CO + O (water) ⇌ CN(C)C(O)(O)CO | reverse of the loss of water | -0.746 |